# Calculated reaction energies (isolated molecules, 298.15 K, from a machine-learned potential, ±2 kJ/mol)

reaction: type | reaction enthalpy (kJ/mol)
SN1CCCO1 + ClCl → SN1CCC(Cl)O1 + Cl: chlorination of a saturated carbon | -132.2
SN1CCCO1 + ClCl → SN1CC(Cl)CO1 + Cl: chlorination of a saturated carbon | -119.4
[SiH3]N1CCCO1 + ClCl → [SiH3]N1OCCC1Cl + Cl: chlorination of a saturated carbon | -142.6
[SiH3]N1CCCO1 + ClCl → [SiH3]N1CC(Cl)CO1 + Cl: chlorination of a saturated carbon | -123.0